# Calculated conformers of C[S@@](=O)/C=C/OCN (gas phase, atoms numbered as in the SMILES, hydrogens last, ±0.1 kcal/mol)

conformer	shape	ΔE (kcal/mol)
1	C1-S2-C4-C5 129°; C4-C5-O6-C7 -1°; C5-O6-C7-N8 179°; O6-C7-N8-H16 -61°	0.00
2	C1-S2-C4-C5 -116°; C4-C5-O6-C7 2°; C5-O6-C7-N8 77°; O6-C7-N8-H16 61°	0.38
3	C1-S2-C4-C5 -117°; C4-C5-O6-C7 -3°; C5-O6-C7-N8 -75°; O6-C7-N8-H16 -61°	0.50
4	C1-S2-C4-C5 -120°; C4-C5-O6-C7 -173°; C5-O6-C7-N8 73°; O6-C7-N8-H16 56°	0.60
5	C1-S2-C4-C5 -119°; C4-C5-O6-C7 175°; C5-O6-C7-N8 180°; O6-C7-N8-H16 -61°	1.18